Bond lengths and angles, computed (isolated molecules, atoms numbered as in the SMILES, hydrogens last):

O=C(N[C@H]1COCN1)c1c2c(cc3c(C(F)F)cccc13)CCN2

| bond | length (Å) |
| --- | --- |
| O1=C2 | 1.233 |
| C2-N3 | 1.349 |
| N3-C4 | 1.450 |
| C4-C5 | 1.551 |
| C5-O6 | 1.422 |
| O6-C7 | 1.413 |
| C7-N8 | 1.453 |
| C2-C9 | 1.487 |
| C9:C10 | 1.381 |
| C10:C11 | 1.421 |
| C11:C12 | 1.357 |
| C12:C13 | 1.428 |
| C13:C14 | 1.421 |
| C14-C15 | 1.501 |
| C15-F16 | 1.356 |
| C15-F17 | 1.366 |
| C14:C18 | 1.374 |
| C18:C19 | 1.404 |
| C19:C20 | 1.373 |
| C20:C21 | 1.419 |
| C11-C22 | 1.506 |
| C22-C23 | 1.536 |
| C23-N24 | 1.464 |
| N8-C4 | 1.460 |
| C21:C9 | 1.435 |
| N24-C10 | 1.374 |
| C21:C13 | 1.427 |
| N3-H25 | 1.005 |
| C4-H26 | 1.088 |
| C5-H27 | 1.084 |
| C5-H28 | 1.093 |
| C7-H29 | 1.095 |
| C7-H30 | 1.085 |
| N8-H31 | 1.010 |
| C12-H32 | 1.081 |
| C15-H33 | 1.090 |
| C18-H34 | 1.079 |
| C19-H35 | 1.081 |
| C20-H36 | 1.079 |
| C22-H37 | 1.092 |
| C22-H38 | 1.087 |
| C23-H39 | 1.094 |
| C23-H40 | 1.087 |
| N24-H41 | 1.009 |

| angle | value (degrees) |
| --- | --- |
| O1-C2-N3 | 120.0 |
| O1-C2-C9 | 121.8 |
| N3-C2-C9 | 118.0 |
| C2-N3-C4 | 120.7 |
| N3-C4-C5 | 112.6 |
| N3-C4-N8 | 108.3 |
| C5-C4-N8 | 104.6 |
| C4-C5-O6 | 104.7 |
| C5-O6-C7 | 103.8 |
| O6-C7-N8 | 106.4 |
| C7-N8-C4 | 103.9 |
| C2-C9-C10 | 116.2 |
| C2-C9-C21 | 125.6 |
| C10-C9-C21 | 118.2 |

O=C(N[C@H]1COc2nocc21)[C@H]1N[C@H]2NCCC[C@H]21

| bond | length (Å) |
| --- | --- |
| O1=C2 | 1.223 |
| C2-N3 | 1.352 |
| N3-C4 | 1.444 |
| C4-C5 | 1.561 |
| C5-O6 | 1.458 |
| O6-C7 | 1.339 |
| C7:N8 | 1.300 |
| N8:O9 | 1.418 |
| O9:C10 | 1.350 |
| C10:C11 | 1.349 |
| C2-C12 | 1.514 |
| C12-N13 | 1.496 |
| N13-C14 | 1.492 |
| C14-N15 | 1.444 |
| N15-C16 | 1.461 |
| C16-C17 | 1.519 |
| C17-C18 | 1.527 |
| C18-C19 | 1.521 |
| C11-C4 | 1.492 |
| C19-C12 | 1.552 |
| C11:C7 | 1.410 |
| C19-C14 | 1.541 |
| N3-H20 | 1.011 |
| C4-H21 | 1.087 |
| C5-H22 | 1.085 |
| C5-H23 | 1.089 |
| C10-H24 | 1.075 |
| C12-H25 | 1.090 |
| N13-H26 | 1.013 |
| C14-H27 | 1.096 |
| N15-H28 | 1.011 |
| C16-H29 | 1.089 |
| C16-H30 | 1.101 |
| C17-H31 | 1.091 |
| C17-H32 | 1.090 |
| C18-H33 | 1.093 |
| C18-H34 | 1.089 |
| C19-H35 | 1.090 |

| angle | value (degrees) |
| --- | --- |
| O1-C2-N3 | 124.0 |
| O1-C2-C12 | 121.4 |
| N3-C2-C12 | 114.5 |
| C2-N3-C4 | 120.1 |
| N3-C4-C5 | 113.3 |
| N3-C4-C11 | 111.9 |
| C5-C4-C11 | 99.5 |
| C4-C5-O6 | 108.4 |
| C5-O6-C7 | 105.2 |
| O6-C7-N8 | 129.9 |
| O6-C7-C11 | 114.8 |
| N8-C7-C11 | 115.3 |
| C7-N8-O9 | 102.3 |
| N8-O9-C10 | 110.0 |

O=C(N[C@H]1COc2nocc21)[C@H]1N[C@H]2NCCC[C@@H]21

| bond | length (Å) |
| --- | --- |
| O1=C2 | 1.222 |
| C2-N3 | 1.351 |
| N3-C4 | 1.447 |
| C4-C5 | 1.557 |
| C5-O6 | 1.458 |
| O6-C7 | 1.338 |
| C7:N8 | 1.300 |
| N8:O9 | 1.419 |
| O9:C10 | 1.349 |
| C10:C11 | 1.349 |
| C2-C12 | 1.506 |
| C12-N13 | 1.500 |
| N13-C14 | 1.479 |
| C14-N15 | 1.439 |
| N15-C16 | 1.480 |
| C16-C17 | 1.537 |
| C17-C18 | 1.544 |
| C18-C19 | 1.505 |
| C11-C4 | 1.491 |
| C19-C12 | 1.548 |
| C11:C7 | 1.410 |
| C19-C14 | 1.509 |
| N3-H20 | 1.009 |
| C4-H21 | 1.088 |
| C5-H22 | 1.089 |
| C5-H23 | 1.084 |
| C10-H24 | 1.076 |
| C12-H25 | 1.091 |
| N13-H26 | 1.013 |
| C14-H27 | 1.106 |
| N15-H28 | 1.013 |
| C16-H29 | 1.089 |
| C16-H30 | 1.100 |
| C17-H31 | 1.090 |
| C17-H32 | 1.092 |
| C18-H33 | 1.092 |
| C18-H34 | 1.089 |
| C19-H35 | 1.093 |

| angle | value (degrees) |
| --- | --- |
| O1-C2-N3 | 123.2 |
| O1-C2-C12 | 122.2 |
| N3-C2-C12 | 114.5 |
| C2-N3-C4 | 120.1 |
| N3-C4-C5 | 113.2 |
| N3-C4-C11 | 111.2 |
| C5-C4-C11 | 99.5 |
| C4-C5-O6 | 108.2 |
| C5-O6-C7 | 105.1 |
| O6-C7-N8 | 130.1 |
| O6-C7-C11 | 114.7 |
| N8-C7-C11 | 115.2 |
| C7-N8-O9 | 102.3 |
| N8-O9-C10 | 110.0 |

O=C(N[C@H]1COc2nocc21)[C@H]1N[C@@H]2NCCC[C@@H]21

| bond | length (Å) |
| --- | --- |
| O1=C2 | 1.223 |
| C2-N3 | 1.350 |
| N3-C4 | 1.448 |
| C4-C5 | 1.551 |
| C5-O6 | 1.453 |
| O6-C7 | 1.345 |
| C7:N8 | 1.299 |
| N8:O9 | 1.419 |
| O9:C10 | 1.351 |
| C10:C11 | 1.348 |
| C2-C12 | 1.506 |
| C12-N13 | 1.483 |
| N13-C14 | 1.484 |
| C14-N15 | 1.453 |
| N15-C16 | 1.463 |
| C16-C17 | 1.518 |
| C17-C18 | 1.525 |
| C18-C19 | 1.514 |
| C11-C4 | 1.494 |
| C19-C12 | 1.548 |
| C11:C7 | 1.406 |
| C19-C14 | 1.544 |
| N3-H20 | 1.009 |
| C4-H21 | 1.088 |
| C5-H22 | 1.087 |
| C5-H23 | 1.088 |
| C10-H24 | 1.075 |
| C12-H25 | 1.090 |
| N13-H26 | 1.014 |
| C14-H27 | 1.094 |
| N15-H28 | 1.011 |
| C16-H29 | 1.100 |
| C16-H30 | 1.089 |
| C17-H31 | 1.090 |
| C17-H32 | 1.091 |
| C18-H33 | 1.091 |
| C18-H34 | 1.093 |
| C19-H35 | 1.090 |

| angle | value (degrees) |
| --- | --- |
| O1-C2-N3 | 123.1 |
| O1-C2-C12 | 122.3 |
| N3-C2-C12 | 114.6 |
| C2-N3-C4 | 120.1 |
| N3-C4-C5 | 111.5 |
| N3-C4-C11 | 112.7 |
| C5-C4-C11 | 99.5 |
| C4-C5-O6 | 108.8 |
| C5-O6-C7 | 105.1 |
| O6-C7-N8 | 130.0 |
| O6-C7-C11 | 114.6 |
| N8-C7-C11 | 115.4 |
| C7-N8-O9 | 102.1 |
| N8-O9-C10 | 110.1 |